Calculated enthalpies of isomers (gas phase, 298.15 K)

C10H11NO2 (±0.2 kcal/mol):

isomer	relative enthalpy (kcal/mol)
C/C(=C/Cc1ccccc1)[N+](=O)[O-]	1.6
C/C(=C\Cc1ccccc1)[N+](=O)[O-]	0.0

C7H10N2O4 (±0.2 kcal/mol):

isomer	relative enthalpy (kcal/mol)
CC(=O)N[C@H]1COC(=O)[C@H]1C(N)=O	1.2
CC(=O)N[C@H]1COC(=O)[C@@H]1C(N)=O	0.0

C5H6BrN (±0.3 kcal/mol):

isomer	relative enthalpy (kcal/mol)
C=C/C=C/C=N/Br	41.5
Cc1ccc(Br)[nH]1	0.0
N#CCC/C=C\Br	13.6
C=C[C@H](Br)CC#N	13.7
CC#CC/N=C\Br	46.7
N#CC/C=C/CBr	13.0
CC#C/C=N\CBr	47.1
BrC1C=CNC=C1	7.8

C10H15N3O (±0.6 kcal/mol):

isomer	relative enthalpy (kcal/mol)
CC(C)(C)NC(=O)Nc1ccncc1	0.0
O/N=C\c1nc2c([nH]1)CCCCCC2	45.2
NCCN(C=O)Cc1ccc(N)cc1	14.4
O=C(Cc1nc[nH]n1)C1CCCCC1	18.0

C6H9N3O2 (±0.5 kcal/mol):

isomer	relative enthalpy (kcal/mol)
C=C(C)C[C@](N)(C#N)[N+](=O)[O-]	87.7
CC(=O)NC/C(CC#N)=N/O	36.9
CC(=O)N/N=C/C=C/C(N)=O	19.2
CC(=O)[C@](N)(C#N)CC(N)=O	0.8
CC(=O)C[C@](N)(C#N)C(N)=O	0.0

C7H10N2O2S2 (±0.2 kcal/mol):

isomer	relative enthalpy (kcal/mol)
CCO[C@]1(Oc2ncsn2)C[C@H]1S	0.4
CCO[C@]1(Oc2ncsn2)C[C@@H]1S	0.0